**Heats of reaction (computed, isolated molecules, 298.15 K, machine-learned potential, ±3 kJ/mol)**

reaction	type	reaction enthalpy (kJ/mol)
CN=C(C)CNC(=O)C(N)N(C)C + water, O -> CC(=O)CNC(=O)C(N)N(C)C + methylamine, CN	reverse of the imine formation with methylamine	5.7
CC(=O)CNC=O + CC(N)N(C)C -> CC(=O)CNC(=O)C(N)N(C)C + methane, C	reverse of the exchange of groups with methane	-44.6
CC(=O)CNC(C)=O + CN(C)CN -> CC(=O)CNC(=O)C(N)N(C)C + methane, C	reverse of the exchange of groups with methane	-27.8
CC(=O)CNC(=O)C(N)N(C)CCl + hydrogen chloride, Cl -> CC(=O)CNC(=O)C(N)N(C)C + chlorine, ClCl	reverse of the chlorination of a saturated carbon	128.3
CC(=O)CN + CN(C)C(N)C(=O)O -> CC(=O)CNC(=O)C(N)N(C)C + water, O	reverse of the hydrolysis of the C(=O)-N bond	-45.0
CC(CNC(=O)C(N)N(C)C)=NO + water, O -> CC(=O)CNC(=O)C(N)N(C)C + hydroxylamine, NO	reverse of the oxime formation	43.6
CC(O)CNC(=O)C(N)N(C)C -> CC(=O)CNC(=O)C(N)N(C)C + hydrogen, [H][H]	reverse of the hydrogenation of the C=O bond	64.0
CN(C)C(N)C(=O)NCC(C)(O)C#N -> CC(=O)CNC(=O)C(N)N(C)C + hydrogen cyanide, C#N	reverse of the addition of hydrogen cyanide to the carbonyl group	55.9
acetic acid, CC(=O)O + CN(c1cnsc1)c1cc2ncnnc2c(N)n1 -> CC(=O)Nc1nc(N(C)c2cnsc2)cc2ncnnc12 + water, O	reverse of the hydrolysis of the C(=O)-N bond	16.4
CC(=O)Nc1nc(N(C)c2cnsc2)cc2nc([N+](=O)[O-])nnc12 + water, O -> CC(=O)Nc1nc(N(C)c2cnsc2)cc2ncnnc12 + nitric acid, O[N+](=O)[O-]	reverse of the nitration of the aromatic ring with nitric acid	96.3
CC(=O)Nc1nc(N(C)c2cnsc2)cc2nc(Cl)nnc12 + hydrogen chloride, Cl -> CC(=O)Nc1nc(N(C)c2cnsc2)cc2ncnnc12 + chlorine, ClCl	reverse of the chlorination of the aromatic ring	124.8
CN(c1cnsc1)c1cc2ncnnc2c(NC(=O)CCl)n1 + hydrogen chloride, Cl -> CC(=O)Nc1nc(N(C)c2cnsc2)cc2ncnnc12 + chlorine, ClCl	reverse of the chlorination of a saturated carbon	106.1
CC(=O)Nc1nc(N(C)c2csnc2[N+](=O)[O-])cc2ncnnc12 + water, O -> CC(=O)Nc1nc(N(C)c2cnsc2)cc2ncnnc12 + nitric acid, O[N+](=O)[O-]	reverse of the nitration of the aromatic ring with nitric acid	111.3
CC(=O)Nc1nc(N(CCl)c2cnsc2)cc2ncnnc12 + hydrogen chloride, Cl -> CC(=O)Nc1nc(N(C)c2cnsc2)cc2ncnnc12 + chlorine, ClCl	reverse of the chlorination of a saturated carbon	128.5
ethane, CC + CN(c1cnsc1)c1cc2ncnnc2c(NC=O)n1 -> CC(=O)Nc1nc(N(C)c2cnsc2)cc2ncnnc12 + methane, C	reverse of the exchange of groups with methane	-32.4
CC(=O)Nc1nc(N(C)c2csnc2Cl)cc2ncnnc12 + hydrogen chloride, Cl -> CC(=O)Nc1nc(N(C)c2cnsc2)cc2ncnnc12 + chlorine, ClCl	reverse of the chlorination of the aromatic ring	123.0
COC(=O)c1cnc(C(C)(O)OC)nc1 -> COC(=O)c1cnc(C(C)=O)nc1 + methanol, CO	reverse of the addition of methanol to the carbonyl group	52.6
COC(=O)c1cnc(C(=O)CCl)nc1 + hydrogen chloride, Cl -> COC(=O)c1cnc(C(C)=O)nc1 + chlorine, ClCl	reverse of the chlorination of a saturated carbon	100.4
COC(=O)c1cnc(C(C)(O)O)nc1 -> COC(=O)c1cnc(C(C)=O)nc1 + water, O	reverse of the hydration of the carbonyl group	36.2
acetaldehyde, CC=O + COC(=O)c1cnc(C)nc1 -> COC(=O)c1cnc(C(C)=O)nc1 + methane, C	reverse of the exchange of groups with methane	-12.3
COC(=O)c1cnc(C(C)O)nc1 -> COC(=O)c1cnc(C(C)=O)nc1 + hydrogen, [H][H]	reverse of the hydrogenation of the C=O bond	84.6
CN=C(C)c1ncc(C(=O)OC)cn1 + water, O -> COC(=O)c1cnc(C(C)=O)nc1 + methylamine, CN	reverse of the imine formation with methylamine	7.8
COC(=O)c1cnc(C(C)=NO)nc1 + water, O -> COC(=O)c1cnc(C(C)=O)nc1 + hydroxylamine, NO	reverse of the oxime formation	55.0
CC(=O)c1ncc(C(=O)OCCl)cn1 + hydrogen chloride, Cl -> COC(=O)c1cnc(C(C)=O)nc1 + chlorine, ClCl	reverse of the chlorination of a saturated carbon	113.6
CC(=O)Oc1cccc(NC(=O)C(Cl)C(C)=O)c1 + hydrogen chloride, Cl -> CC(=O)CC(=O)Nc1cccc(OC(C)=O)c1 + chlorine, ClCl	reverse of the chlorination of a saturated carbon	101.1
COC(C)(O)CC(=O)Nc1cccc(OC(C)=O)c1 -> CC(=O)CC(=O)Nc1cccc(OC(C)=O)c1 + methanol, CO	reverse of the addition of methanol to the carbonyl group	38.5
ethane, CC + CC(=O)Oc1cccc(NC(=O)CC=O)c1 -> CC(=O)CC(=O)Nc1cccc(OC(C)=O)c1 + methane, C	reverse of the exchange of groups with methane	-45.3
CC(=O)Oc1cccc(NC(=O)CC(C)(O)C#N)c1 -> CC(=O)CC(=O)Nc1cccc(OC(C)=O)c1 + hydrogen cyanide, C#N	reverse of the addition of hydrogen cyanide to the carbonyl group	47.9
CC(=O)CC(=O)Nc1cccc(OC(C)=O)c1Cl + hydrogen chloride, Cl -> CC(=O)CC(=O)Nc1cccc(OC(C)=O)c1 + chlorine, ClCl	reverse of the chlorination of the aromatic ring	117.6
CC(=O)Oc1cccc(NC(=O)CC(C)=NO)c1 + water, O -> CC(=O)CC(=O)Nc1cccc(OC(C)=O)c1 + hydroxylamine, NO	reverse of the oxime formation	47.9
CC(=O)CC(=O)Nc1ccc([N+](=O)[O-])c(OC(C)=O)c1 + water, O -> CC(=O)CC(=O)Nc1cccc(OC(C)=O)c1 + nitric acid, O[N+](=O)[O-]	reverse of the nitration of the aromatic ring with nitric acid	115.6
CC(=O)CC(=O)Nc1cc(OC(C)=O)ccc1Cl + hydrogen chloride, Cl -> CC(=O)CC(=O)Nc1cccc(OC(C)=O)c1 + chlorine, ClCl	reverse of the chlorination of the aromatic ring	120.8
O=[N+]([O-])c1oc(Cl)c([N+](=O)[O-])c1[N+](=O)[O-] + water, O -> O=[N+]([O-])c1cc([N+](=O)[O-])c(Cl)o1 + nitric acid, O[N+](=O)[O-]	reverse of the nitration of the aromatic ring with nitric acid	46.2
Nc1cc([N+](=O)[O-])oc1Cl + 2 water, O -> O=[N+]([O-])c1cc([N+](=O)[O-])c(Cl)o1 + 3 hydrogen, [H][H]	reverse of the reduction of the nitro group with hydrogen	486.8
Nc1cc([N+](=O)[O-])c(Cl)o1 + 2 water, O -> O=[N+]([O-])c1cc([N+](=O)[O-])c(Cl)o1 + 3 hydrogen, [H][H]	reverse of the reduction of the nitro group with hydrogen	500.8
O=[N+]([O-])c1oc(Cl)c([N+](=O)[O-])c1Cl + hydrogen chloride, Cl -> O=[N+]([O-])c1cc([N+](=O)[O-])c(Cl)o1 + chlorine, ClCl	reverse of the chlorination of the aromatic ring	78.7
ClC1CCC2CNCC2S1 + hydrogen chloride, Cl -> C1CSC2CNCC2C1 + chlorine, ClCl	reverse of the chlorination of a saturated carbon	124.2
ClC1CCSC2CNCC12 + hydrogen chloride, Cl -> C1CSC2CNCC2C1 + chlorine, ClCl	reverse of the chlorination of a saturated carbon	133.2
O=S1CCCC2CNCC21 + water, O -> C1CSC2CNCC2C1 + hydrogen peroxide, OO	reverse of the oxidation of the sulfur atom with hydrogen peroxide	222.6
CC=CC1CC1OC(F)(F)F -> CC#CC1CC1OC(F)(F)F + hydrogen, [H][H]	reverse of the hydrogenation of the C#C bond to C=C	163.8
CC#CC1C(Cl)C1OC(F)(F)F + hydrogen chloride, Cl -> CC#CC1CC1OC(F)(F)F + chlorine, ClCl	reverse of the chlorination of a saturated carbon	105.8
propyne, C#CC + CC1CC1OC(F)(F)F -> CC#CC1CC1OC(F)(F)F + methane, C	reverse of the exchange of groups with methane	-22.9
CC#CCC(C)OC(F)(F)F -> CC#CC1CC1OC(F)(F)F + hydrogen, [H][H]	reverse of the opening of the three-membered ring with hydrogen	167.7
CC#CC(C)COC(F)(F)F -> CC#CC1CC1OC(F)(F)F + hydrogen, [H][H]	reverse of the opening of the three-membered ring with hydrogen	157.3
FC(F)(F)OC1CC1C#CCCl + hydrogen chloride, Cl -> CC#CC1CC1OC(F)(F)F + chlorine, ClCl	reverse of the chlorination of a saturated carbon	100.9